Bond dissociation enthalpies, calculated (isolated molecules, 298.15 K, ±2 kJ/mol):

**COc1cc(C#N)on1**

bond: radicals formed; bond dissociation enthalpy (kJ/mol)
- C-O: methyl radical, [CH3] + N#Cc1cc([O])no1; 309.6
- C-H: [CH2]Oc1cc(C#N)on1 + hydrogen atom, [H]; 419.7
- C-O: methoxy radical, C[O] + N#Cc1c[c]no1; 457.5
- C-H: COc1[c]c(C#N)on1 + hydrogen atom, [H]; 516.2
- C-C: COc1c[c]on1 + [C]#N; 560.3

**COc1cc(C(=O)O)no1**

- C-O: methyl radical, [CH3] + [O]c1cc(C(=O)O)no1; 243.5
- C-H: [CH2]Oc1cc(C(=O)O)no1 + hydrogen atom, [H]; 420.8
- C-C: COc1c[c]no1 + O=[C]O; 447.2
- C-O: COc1cc([C]=O)no1 + hydroxyl radical, [OH]; 460.8
- C-O: methoxy radical, C[O] + O=C(O)c1c[c]on1; 464.4
- O-H: COc1cc(C([O])=O)no1 + hydrogen atom, [H]; 468.2
- C-H: COc1[c]c(C(=O)O)no1 + hydrogen atom, [H]; 518.0

**COc1cc(C(C)C)no1**

- C-O: methyl radical, [CH3] + CC(C)c1cc([O])on1; 231.4
- C-C: C[CH]c1cc(OC)on1 + methyl radical, [CH3]; 334.5
- C-H: COc1cc([C](C)C)no1 + hydrogen atom, [H]; 370.0
- C-H: [CH2]Oc1cc(C(C)C)no1 + hydrogen atom, [H]; 416.2
- C-H: [CH2]C(C)c1cc(OC)on1 + hydrogen atom, [H]; 427.1
- C-C: COc1c[c]no1 + isopropyl radical, C[CH]C; 447.2
- C-O: methoxy radical, C[O] + CC(C)c1c[c]on1; 454.6
- C-H: COc1[c]c(C(C)C)no1 + hydrogen atom, [H]; 507.1

**COc1cc(C(F)(F)F)on1**

- C-O: methyl radical, [CH3] + [O]c1cc(C(F)(F)F)on1; 307.2
- C-H: [CH2]Oc1cc(C(F)(F)F)on1 + hydrogen atom, [H]; 419.3
- C-O: methoxy radical, C[O] + FC(F)(F)c1c[c]no1; 456.8
- C-C: COc1c[c]on1 + F[C](F)F; 466.1
- C-F: COc1cc([C](F)F)on1 + fluorine atom, [F]; 496.1
- C-H: COc1[c]c(C(F)(F)F)on1 + hydrogen atom, [H]; 516.3

**COc1cc(C=O)no1**

- C-O: methyl radical, [CH3] + [O]c1cc(C=O)no1; 243.0
- C-H: COc1cc([C]=O)no1 + hydrogen atom, [H]; 389.2
- C-H: [CH2]Oc1cc(C=O)no1 + hydrogen atom, [H]; 419.7
- C-C: COc1c[c]no1 + formyl radical, [CH]=O; 420.8
- C-O: methoxy radical, C[O] + O=Cc1c[c]on1; 462.1
- C-H: COc1[c]c(C=O)no1 + hydrogen atom, [H]; 515.8

**COc1cc(CN)no1**

- C-O: methyl radical, [CH3] + NCc1cc([O])on1; 231.6
- C-N: [CH2]c1cc(OC)on1 + amino radical, [NH2]; 320.1
- C-H: COc1cc([CH]N)no1 + hydrogen atom, [H]; 350.0
- C-H: [CH2]Oc1cc(CN)no1 + hydrogen atom, [H]; 417.3
- N-H: COc1cc(C[NH])no1 + hydrogen atom, [H]; 420.6
- C-C: COc1c[c]no1 + [CH2]N; 421.6
- C-O: methoxy radical, C[O] + NCc1c[c]on1; 455.6
- C-H: COc1[c]c(CN)no1 + hydrogen atom, [H]; 509.2